Distorted molecules: calculated positions (Å), relaxed positions (Å), forces (eV/Å, ±0.009) and work on the way back, half of force times distance (eV); atoms in the order of the SMILES, hydrogens last

CC(C)(C)[C@@H]1CC[C@H](C(F)(F)F)CC1

33
positions, relaxed positions, forces, work
C 1.160 -1.115 1.858 1.153 -1.122 1.910 -3.292 1.356 1.289 0.040
C 1.518 -0.796 0.452 1.616 -0.794 0.490 4.226 1.975 0.310 0.215
C 2.033 -2.041 -0.186 2.022 -2.093 -0.207 -0.938 -2.392 -0.895 0.077
C 2.827 0.148 0.520 2.861 0.093 0.572 0.324 -3.753 5.655 0.256
C 0.540 -0.026 -0.404 0.516 -0.077 -0.334 -3.160 -2.656 4.253 0.255
C 0.087 1.244 0.217 0.104 1.282 0.237 2.350 3.088 1.228 0.091
C -0.846 2.022 -0.647 -0.890 2.001 -0.672 -1.781 -1.438 -2.412 0.084
C -2.108 1.088 -1.035 -2.135 1.175 -1.002 -0.279 4.528 1.700 0.229
C -3.082 1.157 0.157 -3.139 1.157 0.129 -1.993 -0.752 -3.801 0.110
F -2.706 0.536 1.202 -2.685 0.584 1.254 0.912 -0.508 2.498 0.062
F -3.492 2.412 0.456 -3.521 2.400 0.459 0.300 -1.028 -0.063 0.002
F -4.220 0.419 -0.276 -4.250 0.491 -0.219 0.622 1.325 0.644 0.057
C -1.696 -0.251 -1.437 -1.746 -0.229 -1.468 -3.177 -1.101 -2.150 0.101
C -0.749 -0.904 -0.538 -0.739 -0.926 -0.554 2.308 -1.340 -2.911 0.050
H 0.855 -0.227 2.523 0.895 -0.222 2.470 0.594 -0.964 -1.164 0.040
H 1.906 -1.625 2.395 1.955 -1.626 2.451 1.148 -0.694 0.378 0.039
H 0.250 -1.745 1.854 0.288 -1.783 1.911 0.420 0.022 0.178 0.013
H 2.367 -1.923 -1.220 2.319 -1.904 -1.240 -0.047 0.277 0.013 0.004
H 2.855 -2.537 0.346 2.871 -2.544 0.309 -0.141 0.500 0.140 -0.005
H 1.227 -2.827 -0.224 1.217 -2.826 -0.212 0.616 0.605 -0.028 -0.003
H 3.814 -0.477 1.074 3.674 -0.452 1.053 -2.988 1.626 -1.092 0.241
H 3.237 0.293 -0.365 3.198 0.385 -0.425 1.394 1.268 -4.314 0.161
H 2.620 1.021 1.118 2.685 0.998 1.151 0.295 0.328 -0.099 0.004
H 0.999 0.163 -1.276 0.957 0.110 -1.324 1.286 0.485 -3.491 0.044
H -0.309 1.132 1.233 -0.331 1.148 1.228 -0.056 -0.269 -0.343 -0.001
H 0.994 1.959 0.364 0.975 1.925 0.357 -1.253 -1.198 -0.116 0.033
H -0.422 2.215 -1.666 -0.395 2.219 -1.622 0.151 0.102 0.964 0.023
H -1.209 2.956 -0.242 -1.179 2.961 -0.242 0.118 0.149 0.206 0.002
H -2.671 1.644 -1.822 -2.679 1.671 -1.808 0.398 -0.613 0.384 -0.007
H -2.677 -0.851 -1.584 -2.636 -0.844 -1.592 1.600 0.594 0.282 0.034
H -1.320 -0.135 -2.463 -1.298 -0.121 -2.459 0.313 -0.240 0.235 0.002
H -0.513 -1.874 -1.065 -0.478 -1.881 -1.010 0.099 0.794 0.714 0.019
H -1.218 -1.184 0.349 -1.205 -1.149 0.407 -0.368 -0.078 1.808 0.049

Sum of the work: 2.318 eV. Energy above the relaxed shape: 2.419 eV

C/N=C(\COC)C(C)C

24
positions, relaxed positions, forces, work
C -0.039 0.058 2.759 0.005 0.045 2.790 1.611 -0.410 2.739 0.081
N 0.694 -0.459 1.603 0.728 -0.458 1.632 0.887 -1.242 5.627 0.096
C 0.336 -0.112 0.513 0.346 -0.088 0.475 -1.230 2.519 -6.313 0.144
C -0.838 0.891 0.250 -0.827 0.847 0.277 0.900 -2.624 0.859 0.074
O -0.950 1.281 -1.062 -0.947 1.239 -1.068 1.902 -1.565 0.140 0.035
C -1.988 2.102 -1.225 -2.039 2.111 -1.250 -2.517 2.789 -0.846 0.087
C 1.075 -0.648 -0.718 1.034 -0.635 -0.752 -1.399 1.545 -1.488 0.064
C 2.425 -1.187 -0.416 2.403 -1.213 -0.434 -2.549 -3.386 0.412 0.068
C 0.167 -1.706 -1.372 0.132 -1.694 -1.395 -1.281 0.204 0.509 0.018
H -1.104 -0.178 2.782 -1.062 -0.189 2.745 0.011 -0.007 -0.282 0.005
H 0.427 -0.450 3.732 0.414 -0.410 3.687 -1.040 1.117 -2.043 0.075
H 0.094 1.168 2.913 0.105 1.130 2.885 -0.123 -1.042 -0.343 0.024
H -0.759 1.696 0.924 -0.697 1.730 0.916 0.451 1.502 0.699 0.037
H -1.707 0.357 0.641 -1.748 0.349 0.612 -0.612 -0.128 -0.451 0.020
H -2.965 1.645 -0.912 -2.981 1.628 -0.971 0.618 0.219 -0.304 0.002
H -1.886 3.071 -0.608 -1.922 3.020 -0.652 -0.082 -1.122 -0.884 0.050
H -2.020 2.346 -2.323 -2.069 2.376 -2.303 -0.242 0.016 1.180 0.018
H 1.175 0.187 -1.492 1.140 0.188 -1.460 -0.239 -0.801 1.125 0.022
H 2.252 -2.062 0.268 2.318 -2.044 0.263 0.597 0.850 -0.339 0.028
H 2.850 -1.581 -1.295 2.870 -1.572 -1.351 0.653 -0.345 -1.133 0.037
H 3.024 -0.498 0.007 3.053 -0.469 0.021 2.114 2.185 1.565 0.073
H -0.851 -1.270 -1.671 -0.849 -1.290 -1.635 1.374 -0.615 0.658 0.019
H 0.620 -2.035 -2.299 0.583 -2.063 -2.315 0.118 -0.417 -0.037 0.004
H 0.025 -2.554 -0.634 0.010 -2.537 -0.714 0.078 0.760 -1.049 0.048

Sum of the work: 1.129 eV. Energy above the relaxed shape: 1.118 eV